Effects of one substituent (computed, isolated molecules, 298.15 K, machine-learned potential, ±2 kJ/mol)

**Bond dissociation enthalpy**

| substituent | molecule | product | bond dissociation enthalpy (kJ/mol) |
| --- | --- | --- | --- |
| isopropenyl | C=C(C)C1C=CCOO1 | C=C(C)C1C=[C]COO1 + [H] | 464.0 |
| 4-methoxyphenyl | COc1ccc(C2C=CCOO2)cc1 | COc1ccc(C2C=[C]COO2)cc1 + [H] | 464.2 |
| methyl | CC1C=CCOO1 | CC1C=[C]COO1 + [H] | 464.8 |
| acetoxy | CC(=O)OC1C=CCOO1 | CC(=O)OC1C=[C]COO1 + [H] | 468.0 |
| formyl | O=CC1C=CCOO1 | O=CC1C=[C]COO1 + [H] | 467.3 |
| methylsulfonyl | CS(=O)(=O)C1C=CCOO1 | CS(=O)(=O)C1C=[C]COO1 + [H] | 468.6 |
| chloro | ClC1C=CCOO1 | ClC1C=[C]COO1 + [H] | 468.0 |
| amino | NC1C=CCOO1 | NC1C=[C]COO1 + [H] | 465.5 |
| allyl | C=CCC1C=CCOO1 | C=CCC1C=[C]COO1 + [H] | 464.8 |
| methoxycarbonyl | COC(=O)C1C=CCOO1 | COC(=O)C1C=[C]COO1 + [H] | 467.2 |
| 4-pyridyl | C1=CC(c2ccncc2)OOC1 | [C]1=CC(c2ccncc2)OOC1 + [H] | 465.3 |
| nitro | O=[N+]([O-])C1C=CCOO1 | O=[N+]([O-])C1C=[C]COO1 + [H] | 469.8 |

**Deprotonation enthalpy**

| substituent | molecule | product | deprotonation enthalpy (kJ/mol) |
| --- | --- | --- | --- |
| 4-cyanophenyl | N#Cc1ccc(CC(=O)F)cc1 | N#Cc1ccc([CH-]C(=O)F)cc1 | 1370.7 |
| propargyl | C#CCCC(=O)F | C#CC[CH-]C(=O)F | 1490.2 |
| methyl | CCC(=O)F | C[CH-]C(=O)F | 1517.1 |
| 2-hydroxyethyl | O=C(F)CCCO | O=C(F)[CH-]CCO | 1468.6 |
| cyclopropyl | O=C(F)CC1CC1 | O=C(F)[CH-]C1CC1 | 1502.1 |
| isopropenyl | C=C(C)CC(=O)F | C=C(C)[CH-]C(=O)F | 1452.4 |
| methoxycarbonyl | COC(=O)CC(=O)F | COC(=O)[CH-]C(=O)F | 1408.2 |
| acetamido | CC(=O)NCC(=O)F | CC(=O)N[CH-]C(=O)F | 1453.0 |
| mercapto | O=C(F)CS | O=C(F)[CH-]S | 1453.1 |
| 2-thienyl | O=C(F)Cc1cccs1 | O=C(F)[CH-]c1cccs1 | 1423.4 |
| phenoxy | O=C(F)COc1ccccc1 | O=C(F)[CH-]Oc1ccccc1 | 1469.0 |
| 4-methoxyphenyl | COc1ccc(CC(=O)F)cc1 | COc1ccc([CH-]C(=O)F)cc1 | 1440.0 |

**Proton affinity**

| substituent | molecule | product | proton affinity (kJ/mol) |
| --- | --- | --- | --- |
| 4-fluorophenyl | C=CCC(CC=O)c1ccc(F)cc1 | C=CCC(CC=[OH+])c1ccc(F)cc1 | 832.9 |
| H | C=CCCCC=O | C=CCCCC=[OH+] | 821.5 |
| cyclobutyl | C=CCC(CC=O)C1CCC1 | C=CCC(CC=[OH+])C1CCC1 | 830.5 |
| methyl | C=CCC(C)CC=O | C=CCC(C)CC=[OH+] | 821.5 |
| allyl | C=CCC(CC=C)CC=O | C=CCC(CC=C)CC=[OH+] | 825.0 |
| dihydroxyboryl | C=CCC(CC=O)B(O)O | C=CCC(CC=[OH+])B(O)O | 862.6 |